## Computed conformers (gas phase, atoms numbered as in the SMILES, hydrogens last, ±0.1 kcal/mol)

### C=C(C)/C=C/C=C\CC#N

conformer: shape | energy above the lowest (kcal/mol)
- 1: C1-C2-C4-C5 -180°; C4-C5-C6-C7 -180°; C6-C7-C8-C9 -119° | 0.00
- 2: C1-C2-C4-C5 180°; C4-C5-C6-C7 -42°; C6-C7-C8-C9 100° | 2.02
- 3: C1-C2-C4-C5 -179°; C4-C5-C6-C7 41°; C6-C7-C8-C9 140° | 2.60
- 4: C1-C2-C4-C5 -34°; C4-C5-C6-C7 179°; C6-C7-C8-C9 122° | 3.12
- 5: C1-C2-C4-C5 33°; C4-C5-C6-C7 180°; C6-C7-C8-C9 122° | 3.15

### C=C(C)/C=C\C=C/CC#N

- 1: C1-C2-C4-C5 45°; C4-C5-C6-C7 -171°; C6-C7-C8-C9 -116° | 0.00
- 2: C1-C2-C4-C5 179°; C4-C5-C6-C7 177°; C6-C7-C8-C9 110° | 0.04
- 3: C1-C2-C4-C5 46°; C4-C5-C6-C7 -173°; C6-C7-C8-C9 129° | 0.07

### C=C(C)/C=C/C=C/CCO

- 1: C1-C2-C4-C5 -179°; C4-C5-C6-C7 -179°; C6-C7-C8-C9 108°; C7-C8-C9-O10 -64°; C8-C9-O10-H24 50° | 0.00
- 2: C1-C2-C4-C5 -180°; C4-C5-C6-C7 -180°; C6-C7-C8-C9 -121°; C7-C8-C9-O10 -64°; C8-C9-O10-H24 176° | 1.31
- 3: C1-C2-C4-C5 -180°; C4-C5-C6-C7 180°; C6-C7-C8-C9 13°; C7-C8-C9-O10 66°; C8-C9-O10-H24 -50° | 1.42
- 4: C1-C2-C4-C5 180°; C4-C5-C6-C7 -180°; C6-C7-C8-C9 116°; C7-C8-C9-O10 176°; C8-C9-O10-H24 178° | 1.43
- 5: C1-C2-C4-C5 180°; C4-C5-C6-C7 180°; C6-C7-C8-C9 -111°; C7-C8-C9-O10 -61°; C8-C9-O10-H24 72° | 1.46

### C=C(C)/C=C\C=C/CCO

- 1: C1-C2-C4-C5 180°; C4-C5-C6-C7 179°; C6-C7-C8-C9 97°; C7-C8-C9-O10 -65°; C8-C9-O10-H24 54° | 0.00
- 2: C1-C2-C4-C5 179°; C4-C5-C6-C7 -179°; C6-C7-C8-C9 119°; C7-C8-C9-O10 63°; C8-C9-O10-H24 -175° | 1.71
- 3: C1-C2-C4-C5 45°; C4-C5-C6-C7 -172°; C6-C7-C8-C9 109°; C7-C8-C9-O10 175°; C8-C9-O10-H24 66° | 1.91